Computed effects of one substituent (isolated molecules, 298.15 K, machine-learned potential, ±0.5 kcal/mol)

Bond dissociation enthalpy:

| substituent | molecule | product | bond dissociation enthalpy (kcal/mol) |
| --- | --- | --- | --- |
| methylsulfonyl | CS(=O)(=O)c1ccc(S)s1 | CS(=O)(=O)c1[c]cc(S)s1 + [H] | 117.1 |
| 2-thienyl | Sc1ccc(-c2cccs2)s1 | Sc1c[c]c(-c2cccs2)s1 + [H] | 115.5 |
| phenyl | Sc1ccc(-c2ccccc2)s1 | Sc1c[c]c(-c2ccccc2)s1 + [H] | 114.9 |
| acetamido | CC(=O)Nc1ccc(S)s1 | CC(=O)Nc1[c]cc(S)s1 + [H] | 115.9 |
| cyclopropyl | Sc1ccc(C2CC2)s1 | Sc1c[c]c(C2CC2)s1 + [H] | 115.0 |

| substituent | molecule | product | bond dissociation enthalpy (kcal/mol) |
| --- | --- | --- | --- |
| methylsulfonyl | CC(CCS(C)(=O)=O)OS(=O)(=O)O | [CH2]C(CCS(C)(=O)=O)OS(=O)(=O)O + [H] | 103.7 |
| nitro | CC(CC[N+](=O)[O-])OS(=O)(=O)O | [CH2]C(CC[N+](=O)[O-])OS(=O)(=O)O + [H] | 103.6 |
| hydroxy | CC(CCO)OS(=O)(=O)O | [CH2]C(CCO)OS(=O)(=O)O + [H] | 103.6 |
| acetyl | CC(=O)CCC(C)OS(=O)(=O)O | [CH2]C(CCC(C)=O)OS(=O)(=O)O + [H] | 102.6 |
| vinyl | C=CCCC(C)OS(=O)(=O)O | [CH2]C(CCC=C)OS(=O)(=O)O + [H] | 103.3 |

Proton affinity:

| substituent | molecule | product | proton affinity (kcal/mol) |
| --- | --- | --- | --- |
| H | COc1cccnn1 | COc1cccn[nH+]1 | 220.8 |
| ethynyl | C#Cc1ccc(OC)nn1 | C#Cc1ccc(OC)[nH+]n1 | 219.7 |
| chloro | COc1ccc(Cl)nn1 | COc1ccc(Cl)n[nH+]1 | 215.9 |
| hydroxymethyl | COc1ccc(CO)nn1 | COc1ccc(CO)n[nH+]1 | 222.5 |
| acetoxy | COc1ccc(OC(C)=O)nn1 | COc1ccc(OC(C)=O)n[nH+]1 | 221.3 |